# Conformers of O=C(O)[C@H]1C[C@]23CCC[C@H]2CC[C@@H]3[C@@H]1CCO (computed, isolated molecules, atoms numbered as in the SMILES, hydrogens last, machine-learned potential, ±0.4 kJ/mol)

conformer	shape	relative energy (kJ/mol)
1	O1-C2-O3-H18 1°; O1-C2-C4-C5 -84°; C13-C14-C15-C16 176°; C14-C15-C16-O17 -58°; C15-C16-O17-H39 79°; hydrogen bond O17-H···O1 2.01 Å	0.00
2	O1-C2-O3-H18 1°; O1-C2-C4-C5 -97°; C13-C14-C15-C16 63°; C14-C15-C16-O17 56°; C15-C16-O17-H39 54°	5.23
3	O1-C2-O3-H18 1°; O1-C2-C4-C5 -85°; C13-C14-C15-C16 64°; C14-C15-C16-O17 178°; C15-C16-O17-H39 -179°	7.99
4	O1-C2-O3-H18 1°; O1-C2-C4-C5 -93°; C13-C14-C15-C16 63°; C14-C15-C16-O17 56°; C15-C16-O17-H39 55°	9.04
5	O1-C2-O3-H18 1°; O1-C2-C4-C5 -93°; C13-C14-C15-C16 72°; C14-C15-C16-O17 -67°; C15-C16-O17-H39 -68°	9.28